**Computed tautomeric equilibria (gas phase, 298.15 K, ±0.02 to 0.04 eV)**

tautomer A: tautomer B; ΔH (A to B) (eV); ΔG (A to B) (eV)
COc1c(N=Cn2cnnc2Br)c(F)cc(C(N)=O)c1S(N)(=O)=O: COc1c(N=Cn2cnnc2Br)c(F)cc(C(=N)O)c1S(N)(=O)=O; 0.639; 0.636
COCOC(=S)CC1CCC1: COCOC(S)=CC1CCC1; 0.529; 0.502
NC(=O)CC(=O)OCB(O)O: N=C(O)C=C(O)OCB(O)O; 1.195; 1.224
NC(=O)CC(=O)OCB(O)O: N=C(O)CC(=O)OCB(O)O; 0.639; 0.647
NC(=O)CC(=O)OCB(O)O: NC(O)=CC(=O)OCB(O)O; 0.384; 0.395
NC(=O)CC(=O)OCB(O)O: NC(=O)C=C(O)OCB(O)O; 0.980; 1.000
CC(=O)NC1CCCCC1C(C)C: CC(O)=NC1CCCCC1C(C)C; 0.620; 0.644
CC(=O)NC1CCCCC1C(C)C: C=C(O)NC1CCCCC1C(C)C; 1.114; 1.152
C=CCC(OC(C)=O)C1CO1: C=CCC(OC(=C)O)C1CO1; 1.084; 1.150
CCc1ccnc(NC(C)=O)c1: CCc1ccnc(N=C(C)O)c1; 0.260; 0.301
CCc1ccnc(NC(C)=O)c1: C=C(O)Nc1cc(CC)ccn1; 0.924; 0.962
CCc1ccnc(NC(C)=O)c1: C=C(O)NC1=CC(=CC)C=CN1; 2.140; 2.120
CCc1ccnc(NC(C)=O)c1: C=C(O)N=c1cc(CC)cc[nH]1; 1.496; 1.535